Bracelet cut from different solids and heated, 1.5 ps at each temperature, computed:

cut from: copper chloride, silicon, zinc sulfide, silicon carbide, zinc oxide, potassium bromide, germanium
atoms: Cu26Cl26, H114Si90, Zn18S18, C47H112Si40, Zn24O24, K33Br33, Ge103H114
300 K: loses its shape without heat, holds its shape, loses its shape without heat, holds its shape, loses its shape without heat, loses its shape without heat, holds its shape
700 K: loses its shape without heat, holds its shape, loses its shape without heat, holds its shape, loses its shape without heat, loses its shape without heat, holds its shape
1100 K: loses its shape without heat, holds its shape, loses its shape without heat, holds its shape, loses its shape without heat, loses its shape without heat, holds its shape
1600 K: loses its shape without heat, holds its shape, loses its shape without heat, holds its shape, loses its shape without heat, loses its shape without heat, holds its shape
2200 K: loses its shape without heat, holds its shape, loses its shape without heat, holds its shape, loses its shape without heat, loses its shape without heat, breaks up


Cactus cut from silicon carbide, C12H36Si14, heated, 1.5 ps at each temperature:

| temperature (K) | bonds left from before heating | pieces | outcome |
| --- | --- | --- | --- |
| 300 | 100% | 1 | holds its shape |
| 700 | 100% | 1 | holds its shape |
| 1100 | 100% | 1 | holds its shape |
| 1600 | 100% | 1 | holds its shape |
| 2200 | 100% | 1 | holds its shape |


Giraffe cut from different solids and heated, 1.5 ps at each temperature:

| cut from | atoms | 300 K | 700 K | 1100 K | 1600 K | 2200 K |
| --- | --- | --- | --- | --- | --- | --- |
| germanium | Ge78H98 | holds its shape | holds its shape | holds its shape | holds its shape | holds its shape |
| silicon | H76Si59 | holds its shape | holds its shape | holds its shape | holds its shape | bends but holds |
| silicon | H76Si75 | holds its shape | bends but holds | holds its shape | holds its shape | loses a piece |
| silver | Ag62 | loses its shape without heat | loses its shape without heat | loses its shape without heat | loses its shape without heat | loses its shape without heat |
| germanium | Ge68H88 | holds its shape | holds its shape | holds its shape | holds its shape | loses a piece |
| diamond | C43H56 | holds its shape | holds its shape | holds its shape | holds its shape | holds its shape |
| potassium bromide | K32Br32 | bends but holds | bends but holds | rearranges | loses its order | loses its order |
| diamond | C50H68 | holds its shape | holds its shape | holds its shape | bends but holds | bends but holds |
| lithium fluoride | Li28F28 | bends but holds | bends but holds | rearranges | loses its order | loses its order |
| gold | Au70 | loses its shape without heat | loses its shape without heat | loses its shape without heat | loses its shape without heat | loses its shape without heat |
| zinc oxide | Zn13O13 | loses its shape without heat | loses its shape without heat | loses its shape without heat | loses its shape without heat | loses its shape without heat |
| zinc oxide | Zn17O17 | loses its shape without heat | loses its shape without heat | loses its shape without heat | loses its shape without heat | loses its shape without heat |
| silicon carbide | C17H44Si17 | holds its shape | holds its shape | holds its shape | holds its shape | holds its shape |
| silicon | H88Si74 | holds its shape | holds its shape | holds its shape | holds its shape | loses a piece |
| copper chloride | Cu23Cl23 | loses its shape without heat | loses its shape without heat | loses its shape without heat | loses its shape without heat | loses its shape without heat |
| silver chloride | Ag25Cl25 | loses its shape without heat | loses its shape without heat | loses its shape without heat | loses its shape without heat | loses its shape without heat |
| germanium | Ge67H78 | holds its shape | holds its shape | holds its shape | holds its shape | holds its shape |
| silicon carbide | C16H42Si15 | holds its shape | holds its shape | holds its shape | holds its shape | holds its shape |
| zinc oxide | Zn20O20 | bends but holds | bends but holds | loses a piece | loses a piece | loses a piece |
| silicon carbide | C24H68Si27 | holds its shape | holds its shape | holds its shape | holds its shape | bends but holds |
| silver | Ag66 | loses its shape without heat | loses its shape without heat | loses its shape without heat | loses its shape without heat | loses its shape without heat |
| silver | Ag48 | loses its shape without heat | loses its shape without heat | loses its shape without heat | loses its shape without heat | loses its shape without heat |
| silicon | H70Si59 | holds its shape | holds its shape | holds its shape | holds its shape | holds its shape |
| silver chloride | Ag26Cl26 | loses its shape without heat | loses its shape without heat | loses its shape without heat | loses its shape without heat | loses its shape without heat |
| zinc oxide | Zn15O15 | bends but holds | bends but holds | bends but holds | bends but holds | rearranges |
| lithium fluoride | Li26F26 | loses its shape without heat | loses its shape without heat | loses its shape without heat | loses its shape without heat | loses its shape without heat |
| copper chloride | Cu23Cl23 | loses its shape without heat | loses its shape without heat | loses its shape without heat | loses its shape without heat | loses its shape without heat |
| magnesium oxide | Mg29O29 | holds its shape | bends but holds | bends but holds | bends but holds | rearranges |
| magnesium oxide | Mg27O27 | bends but holds | bends but holds | bends but holds | bends but holds | bends but holds |
| table salt | Na31Cl31 | loses its shape without heat | loses its shape without heat | loses its shape without heat | loses its shape without heat | loses its shape without heat |
| copper chloride | Cu21Cl21 | loses its shape without heat | loses its shape without heat | loses its shape without heat | loses its shape without heat | loses its shape without heat |
| magnesium oxide | Mg31O31 | bends but holds | bends but holds | rearranges | loses its order | loses its order |
| zinc sulfide | Zn13S13 | loses its shape without heat | loses its shape without heat | loses its shape without heat | loses its shape without heat | loses its shape without heat |
| table salt | Na23Cl23 | holds its shape | rearranges | loses its order | loses its order | loses its order |
| calcium oxide | Ca31O31 | bends but holds | bends but holds | bends but holds | bends but holds | rearranges |